# Computed electron affinities of radicals (gas phase, 298.15 K, machine-learned potential, ±0.5 kcal/mol)

radical,anion,electron affinity (kcal/mol)
CC#CC1CC[N]1,CC#CC1CC[N-]1,19.0
CP(C)[C]1CNC1=O,CP(C)[C-]1CNC1=O,44.8
CP(C)C1C[N]C1=O,CP(C)C1C[N-]C1=O,66.2
[NH]C(=O)CC(F)(F)F,[NH-]C(=O)CC(F)(F)F,75.5
NC(=O)[CH]C(F)(F)F,NC(=O)[CH-]C(F)(F)F,59.2
CCc1cncc([S])c1,CCc1cncc([S-])c1,59.4
C=C(C)C(=O)[C]1CO1,C=C(C)C(=O)[C-]1CO1,37.3